Geometry of C/[N+]([O-])=C/F, C2H4FNO, computed (gas phase, Å, at the energy minimum)

Rotational constants (GHz): 10.989, 4.073, 3.028

9
C2H4FNO
C -0.5522 -0.8879 -0.3910
N -0.1961 0.2827 0.4163
O -1.0004 0.6001 1.3461
C 0.9037 0.9128 0.1377
F 1.2324 1.9619 0.8559
H -1.5200 -0.6863 -0.8375
H 0.1975 -1.0693 -1.1561
H -0.6287 -1.7327 0.2850
H 1.5639 0.6188 -0.6563